## Conformers (calculated, isolated molecules, atoms numbered as in the SMILES, hydrogens last, machine-learned potential, ±0.4 kJ/mol)

### FC(F)CCc1ccncc1

conformer	shape	energy above the lowest (kJ/mol)
1	F1-C2-C4-C5 -60°; C2-C4-C5-C6 -62°; C4-C5-C6-C7 105°	0.0
2	F1-C2-C4-C5 59°; C2-C4-C5-C6 -180°; C4-C5-C6-C7 89°	0.8
3	F1-C2-C4-C5 61°; C2-C4-C5-C6 -76°; C4-C5-C6-C7 -70°	7.2

### C[Si](C)(C)[C@@]12CCO[C@@H]1CC[C@@H](N)C[C@@H](Oc1ccccc1)N2

conformer	shape	energy above the lowest (kJ/mol)
1	C1-Si2-C5-C6 57°; C11-C12-N13-H43 -168°; C14-C15-O16-C17 59°; C15-O16-C17-C18 -153°; hydrogen bond N23-H···N13 2.10 Å	0.0
2	C1-Si2-C5-C6 -68°; C11-C12-N13-H43 179°; C14-C15-O16-C17 -171°; C15-O16-C17-C18 74°	8.8
3	C1-Si2-C5-C6 64°; C11-C12-N13-H43 -174°; C14-C15-O16-C17 -165°; C15-O16-C17-C18 7°	9.7
4	C1-Si2-C5-C6 -169°; C11-C12-N13-H43 -52°; C14-C15-O16-C17 -77°; C15-O16-C17-C18 -178°	14.9
5	C1-Si2-C5-C6 -42°; C11-C12-N13-H43 61°; C14-C15-O16-C17 -77°; C15-O16-C17-C18 118°	18.3

### C[Si](C)(C)[C@@]12CCO[C@@H]1CC[C@@H](N)C[C@H](Oc1ccccc1)N2

conformer	shape	energy above the lowest (kJ/mol)
1	C1-Si2-C5-C6 78°; C11-C12-N13-H43 -66°; C14-C15-O16-C17 75°; C15-O16-C17-C18 -176°	0.0
2	C1-Si2-C5-C6 -159°; C11-C12-N13-H43 61°; C14-C15-O16-C17 73°; C15-O16-C17-C18 -173°	1.6
3	C1-Si2-C5-C6 63°; C11-C12-N13-H43 -166°; C14-C15-O16-C17 79°; C15-O16-C17-C18 5°	5.7
4	C1-Si2-C5-C6 -51°; C11-C12-N13-H43 -58°; C14-C15-O16-C17 77°; C15-O16-C17-C18 -178°	8.1
5	C1-Si2-C5-C6 63°; C11-C12-N13-H43 68°; C14-C15-O16-C17 74°; C15-O16-C17-C18 -173°	10.0

### C[Si](C)(C)[C@@]12CCO[C@@H]1CC[C@H](N)C[C@H](Oc1ccccc1)N2

conformer	shape	energy above the lowest (kJ/mol)
1	C1-Si2-C5-C6 72°; C11-C12-N13-H43 50°; C14-C15-O16-C17 179°; C15-O16-C17-C18 -33°	0.0
2	C1-Si2-C5-C6 -48°; C11-C12-N13-H43 -62°; C14-C15-O16-C17 179°; C15-O16-C17-C18 148°	2.0
3	C1-Si2-C5-C6 -46°; C11-C12-N13-H43 51°; C14-C15-O16-C17 83°; C15-O16-C17-C18 172°	6.8
4	C1-Si2-C5-C6 -46°; C11-C12-N13-H43 176°; C14-C15-O16-C17 84°; C15-O16-C17-C18 -6°	9.4
5	C1-Si2-C5-C6 65°; C11-C12-N13-H43 -64°; C14-C15-O16-C17 73°; C15-O16-C17-C18 -178°	11.2